**Isomers, computed (gas phase, 298.15 K)**

C13H22BN3O4S (±1.3 kJ/mol):

| isomer | ΔH relative to the lowest isomer listed (kJ/mol) |
| --- | --- |
| CNC(=O)N(c1ccsn1)[C@]1(B(O)O)COCCC[C@H](C)C1 | 0.0 |
| CNC(=O)N(c1ccsn1)[C@]1(B(O)O)COCCC[C@@H](C)C1 | 0.2 |

C15H16S (±3 kJ/mol):

| isomer | ΔH relative to the lowest isomer listed (kJ/mol) |
| --- | --- |
| Cc1ccc(CSCc2ccccc2)cc1 | 0.0 |
| Cc1ccc([C@H]2CC[C@@H]2c2cccs2)cc1 | 83.1 |
| C=C[C@H](S/C=C\C#CC)c1ccc(C)cc1 | 268.0 |
| C=C[C@H](Cc1ccccc1)S/C=C\C#CC | 272.7 |
| C=C[C@H](C#CC)S/C=C/c1ccc(C)cc1 | 274.7 |
| C=C[C@H](C#CC)S/C=C\Cc1ccccc1 | 292.9 |
| C#CC/C=C/S[C@H](C=C)c1ccc(C)cc1 | 298.8 |
| C#CC[C@H](C=C)S/C=C/Cc1ccccc1 | 303.8 |

C13H23N3OS (±1.2 kJ/mol):

| isomer | ΔH relative to the lowest isomer listed (kJ/mol) |
| --- | --- |
| C(=C/C1NCCCCCN1)/N[C@H]1CO[C@H]2S[C@H]2C1 | 0.0 |
| C(=C\C1NCCCCCN1)/N[C@H]1CO[C@H]2S[C@H]2C1 | 16.9 |

C5H7NO3S (±1.9 kJ/mol):

| isomer | ΔH relative to the lowest isomer listed (kJ/mol) |
| --- | --- |
| Cc1nc(S(C)(=O)=O)co1 | 0.0 |
| Cc1ocnc1S(C)(=O)=O | 1.4 |
| Cc1coc(S(C)(=O)=O)n1 | 31.6 |
| CCS(=O)(=O)c1cnco1 | 37.6 |
| Cc1cc(S(C)(=O)=O)no1 | 109.2 |
| Cc1cc(S(C)(=O)=O)on1 | 118.8 |
| COc1cc([S@](C)=O)no1 | 208.6 |

C11H16BrN3O4S2 (±1.3 kJ/mol):

| isomer | ΔH relative to the lowest isomer listed (kJ/mol) |
| --- | --- |
| C[C@]1(S(C)(=O)=O)C[C@H](SCc2n[nH]nc2C=O)[C@@H](O)[C@@H]1Br | 0.0 |
| C[C@]1(S(C)(=O)=O)C[C@H](SCc2n[nH]nc2C=O)[C@H](O)[C@@H]1Br | 1.0 |
| C[C@]1(S(C)(=O)=O)C[C@H](SCc2n[nH]nc2C=O)[C@@H](O)[C@H]1Br | 13.5 |
| C[C@]1(S(C)(=O)=O)C[C@H](SCc2n[nH]nc2C=O)[C@H](O)[C@H]1Br | 15.0 |

C6H8F3N3O (±1 kJ/mol):

| isomer | ΔH relative to the lowest isomer listed (kJ/mol) |
| --- | --- |
| N#C[C@@]1(NN)C[C@@H](OC(F)(F)F)C1 | 0.0 |
| N#C[C@@]1(NN)C[C@H](OC(F)(F)F)C1 | 3.6 |

C6H8N2O2 (±0.8 kJ/mol):

| isomer | ΔH relative to the lowest isomer listed (kJ/mol) |
| --- | --- |
| N#CCC(=O)/N=C/CCO | 0.0 |
| N#CCC(=O)/N=C\CCO | 0.4 |

C12H12F3NO2 (±1.2 kJ/mol):

| isomer | ΔH relative to the lowest isomer listed (kJ/mol) |
| --- | --- |
| NC/C(O)=C/C(=O)Cc1ccc(C(F)(F)F)cc1 | 0.0 |
| NC/C(O)=C\C(=O)Cc1ccc(C(F)(F)F)cc1 | 18.6 |